## Heats of reaction, computed (gas phase, 298.15 K, ±0.019 to 0.04 eV)

reaction,type,ΔH (eV)
O=[N+]([O-])C1CCCC(C2CC2)N1 + hydrogen ([H][H]) = CCCC1CCCC([N+](=O)[O-])N1,opening of the three-membered ring with hydrogen,-1.352
O=[N+]([O-])C1CCCC(C2CC2)N1 + chlorine (ClCl) = O=[N+]([O-])C1(Cl)CCCC(C2CC2)N1 + hydrogen chloride (Cl),chlorination of a saturated carbon,-1.245
O=[N+]([O-])C1CCCC(C2CC2)N1 + chlorine (ClCl) = O=[N+]([O-])C1CCCC(C2CC2Cl)N1 + hydrogen chloride (Cl),chlorination of a saturated carbon,-1.114
O=[N+]([O-])C1CCCC(C2CC2)N1 + 3 hydrogen ([H][H]) = NC1CCCC(C2CC2)N1 + 2 water (O),reduction of the nitro group with hydrogen,-4.341
C=CC1CCCSC1 + hydrogen chloride (Cl) = ClCCC1CCCSC1,addition of hydrogen chloride to the C=C bond,-0.629
C=CC1CCCSC1 + hydrogen bromide (Br) = CC(Br)C1CCCSC1,addition of hydrogen bromide to the C=C bond,-0.825
C=CC1CCCSC1 + methane (C) = ethylene (C=C) + CC1CCCSC1,exchange of groups with methane,0.200
C=CC1CCCSC1 + chlorine (ClCl) = C=CC1CSCCC1Cl + hydrogen chloride (Cl),chlorination of a saturated carbon,-1.353
CCc1ccc(CCl)cc1 + chlorine (ClCl) = CCc1ccc(CCl)c(Cl)c1 + hydrogen chloride (Cl),chlorination of the aromatic ring,-1.274
CCc1ccc(CCl)cc1 + nitric acid (O[N+](=O)[O-]) = CCc1ccc(CCl)c([N+](=O)[O-])c1 + water (O),nitration of the aromatic ring with nitric acid,-1.183
CCc1ccc(CCl)cc1 + chlorine (ClCl) = ClCCc1ccc(CCl)cc1 + hydrogen chloride (Cl),chlorination of a saturated carbon,-1.245
CCc1ccc(CCl)cc1 + water (O) = CCc1ccc(CO)cc1 + hydrogen chloride (Cl),exchange of chlorine for hydroxyl,0.261
COC(O)C[SiH3] = COC(=O)C[SiH3] + hydrogen ([H][H]),loss of hydrogen from the alcohol,0.033
COC(O)C[SiH3] + methane (C) = COC(C)O + C[SiH3],exchange of groups with methane,0.019
COC(O)C[SiH3] = COC=C[SiH3] + water (O),loss of water,0.542
COC(O)C[SiH3] + chlorine (ClCl) = COC(O)(Cl)C[SiH3] + hydrogen chloride (Cl),chlorination of a saturated carbon,-1.452
CC(=O)Oc1cccc(C(=O)CCN)c1 + chlorine (ClCl) = CC(=O)Oc1cc(C(=O)CCN)ccc1Cl + hydrogen chloride (Cl),chlorination of the aromatic ring,-1.202
CC(=O)Oc1cccc(C(=O)CCN)c1 + chlorine (ClCl) = CC(=O)Oc1cccc(C(=O)C(Cl)CN)c1 + hydrogen chloride (Cl),chlorination of a saturated carbon,-1.187
CC(=O)Oc1cccc(C(=O)CCN)c1 + water (O) = acetic acid (CC(=O)O) + NCCC(=O)c1cccc(O)c1,hydrolysis of the C(=O)-O bond,-0.125
CC(=O)Oc1cccc(C(=O)CCN)c1 + chlorine (ClCl) = CC(=O)Oc1cccc(C(=O)CC(N)Cl)c1 + hydrogen chloride (Cl),chlorination of a saturated carbon,-1.485
CC(C)(C)C(=O)CC(=O)O + methane (C) = CC(=O)CC(=O)O + isobutane (CC(C)C),exchange of groups with methane,0.168
CC(C)(C)C(=O)CC(=O)O = CC(=O)C(C)(C)C + carbon dioxide (O=C=O),loss of carbon dioxide,-0.367
CC(C)(C)C(=O)CC(=O)O + methylamine (CN) = CN=C(CC(=O)O)C(C)(C)C + water (O),imine formation with methylamine,0.007
CC(C)(C)C(=O)CC(=O)O + methane (C) = neopentane (CC(C)(C)C) + O=CCC(=O)O,exchange of groups with methane,0.386
CC(C)(Br)CN + hydrogen chloride (Cl) = CC(C)(Cl)CN + hydrogen bromide (Br),exchange of bromine for chlorine,0.071
CC(C)(Br)CN + chlorine (ClCl) = CC(C)(Br)C(N)Cl + hydrogen chloride (Cl),chlorination of a saturated carbon,-1.440
CC(C)(Br)CN + methane (C) = CC(C)(C)Br + methylamine (CN),exchange of groups with methane,0.229
CC(C)(Br)CN = C=C(C)CN + hydrogen bromide (Br),loss of hydrogen bromide,0.881
CS(=O)(=O)c1ccncc1C(=O)O + methylamine (CN) = CNC(=O)c1cnccc1S(C)(=O)=O + water (O),condensation of the acid with methylamine,-0.449
CS(=O)(=O)c1ccncc1C(=O)O + methanol (CO) = COC(=O)c1cnccc1S(C)(=O)=O + water (O),esterification with methanol,-0.260
CS(=O)(=O)c1ccncc1C(=O)O + methane (C) = Cc1cnccc1S(C)(=O)=O + formic acid (O=CO),exchange of groups with methane,0.207
CS(=O)(=O)c1ccncc1C(=O)O = CS(=O)(=O)c1ccncc1 + carbon dioxide (O=C=O),loss of carbon dioxide,-0.411
CC(C)COC=Cc1ccc(N)cc1 + bromine (BrBr) = CC(C)COC(Br)C(Br)c1ccc(N)cc1,addition of bromine to the C=C bond,-1.187
CC(C)COC=Cc1ccc(N)cc1 + chlorine (ClCl) = CC(C)COC=Cc1ccc(N)cc1Cl + hydrogen chloride (Cl),chlorination of the aromatic ring,-1.294
CC(C)COC=Cc1ccc(N)cc1 + methane (C) = C=COCC(C)C + Cc1ccc(N)cc1,exchange of groups with methane,0.254
CC(C)COC=Cc1ccc(N)cc1 + hydrogen ([H][H]) = CC(C)COCCc1ccc(N)cc1,hydrogenation of the C=C bond,-1.026
CC=CCN[N+](=O)[O-] + hydrogen chloride (Cl) = CCC(Cl)CN[N+](=O)[O-],addition of hydrogen chloride to the C=C bond,-0.672
CC=CCN[N+](=O)[O-] + water (O) = CC(O)CCN[N+](=O)[O-],addition of water to the C=C bond,-0.546
CC=CCN[N+](=O)[O-] + methane (C) = propene (C=CC) + CCN[N+](=O)[O-],exchange of groups with methane,0.183
CC=CCN[N+](=O)[O-] + methane (C) = CC=CC + CN[N+](=O)[O-],exchange of groups with methane,0.172
NCC(N)C(=O)OCCl + chlorine (ClCl) = NCC(N)C(=O)OC(Cl)Cl + hydrogen chloride (Cl),chlorination of a saturated carbon,-1.092
NCC(N)C(=O)OCCl + water (O) = NCC(N)C(=O)O + OCCl,hydrolysis of the C(=O)-O bond,-0.052
NCC(N)C(=O)OCCl + methane (C) = CC(=O)OCCl + NCCN,exchange of groups with methane,0.281
NCC(N)C(=O)OCCl + chlorine (ClCl) = NC(Cl)C(N)C(=O)OCCl + hydrogen chloride (Cl),chlorination of a saturated carbon,-1.456
O=C1CC(S)C(=O)N1 + chlorine (ClCl) = O=C1NC(=O)C(Cl)C1S + hydrogen chloride (Cl),chlorination of a saturated carbon,-1.034
O=C1CC(S)C(=O)N1 + chlorine (ClCl) = O=C1CC(S)(Cl)C(=O)N1 + hydrogen chloride (Cl),chlorination of a saturated carbon,-1.121